# Reaction energies, calculated (gas phase, 298.15 K, machine-learned potential, ±4 kJ/mol)

reaction	type	ΔH (kJ/mol)	Gibbs energy of reaction (kJ/mol)
O=C(O)CC1CCC(Oc2ccccc2)C1=O + C#N ⇌ N#CC1(O)C(CC(=O)O)CCC1Oc1ccccc1	addition of hydrogen cyanide to the carbonyl group	-54	-4
O=C(O)CC1CCC(Oc2ccccc2)C1=O + O ⇌ O=C(O)CC1CCC(Oc2ccccc2)C1(O)O	hydration of the carbonyl group	-24	25
O=C(O)CC1CCC(Oc2ccccc2)C1=O + ClCl ⇌ O=C(O)C(Cl)C1CCC(Oc2ccccc2)C1=O + Cl	chlorination of a saturated carbon	-98	-94
O=C(O)CC1CCC(Oc2ccccc2)C1=O + CO ⇌ COC1(O)C(CC(=O)O)CCC1Oc1ccccc1	addition of methanol to the carbonyl group	-39	18